Electron affinities of radicals, computed (gas phase, 298.15 K, from a machine-learned potential, ±2 kJ/mol)

radical: anion, electron affinity (kJ/mol)
- N#C[CH]C(CN)C(=O)O: N#C[CH-]C(CN)C(=O)O, 201
- N#CC[C](CN)C(=O)O: N#CC[C-](CN)C(=O)O, 226
- N#CCC(CN)C([O])=O: N#CCC(CN)C(=O)[O-], 390